Calculated geometry and vibrations (gas phase, Å, at the energy minimum)

**O[C@H](S)C[C@@H]1CO1, C4H8O2S**

15
O[C@H](S)C[C@@H]1CO1
H -1.3229 -0.4685 -0.6269
H 1.3855 -1.6883 -2.4094
H -0.4285 -0.2116 1.7478
O 0.7198 -1.0345 -2.1815
C -0.3461 0.5501 0.9813
H -0.3875 -2.8008 -0.2721
H -1.0402 2.5909 0.5447
C -0.3932 0.0725 -0.4375
H -1.0765 2.1397 2.3257
C -0.7166 1.9188 1.3296
H 1.7125 -0.3278 -0.5028
C 0.7802 -0.8212 -0.7914
H -0.3615 0.9322 -1.1084
O 0.6588 1.5327 1.2594
S 0.8162 -2.3840 0.1414

Frequencies (harmonic, cm-1): 64, 100, 158, 257, 295, 330, 367, 416, 459, 515, 650, 792, 866, 888, 944, 978, 1057, 1081, 1111, 1135, 1164, 1178, 1229, 1279, 1294, 1332, 1348, 1410, 1460, 1476, 1536, 2692, 3036, 3047, 3100, 3113, 3150, 3208, 3826
Zero-point energy: 313 kJ/mol
Entropy at 298.15 K (vibrations below 60 cm^-1 counted as 60): 370.7 J/(mol K)
Rotational constants (GHz): 3.976, 1.232, 1.053

**O=C(C[C@H]1CO1)OO, C4H6O4**

14
O=C(C[C@H]1CO1)OO
C -1.0525 -0.3047 -0.4870
H 1.8213 2.4312 1.4848
H -2.7331 -1.6577 -0.9338
O 0.4356 2.0457 0.3199
C 0.9270 0.9446 0.2980
H 0.8025 -0.0866 -1.5269
H -1.1396 -2.5020 -0.5805
C -1.7308 -1.5962 -0.5321
C 0.4472 -0.2308 -0.5047
O 2.5047 1.7727 1.7285
O 2.0241 0.6278 1.0047
H 0.8810 -1.1492 -0.1154
H -1.5715 0.5737 -0.8500
O -1.6161 -0.8686 0.6944

Frequencies (harmonic, cm-1): 33, 66, 143, 222, 328, 354, 413, 449, 471, 620, 753, 807, 868, 911, 944, 971, 998, 1103, 1117, 1166, 1176, 1203, 1269, 1298, 1362, 1458, 1464, 1500, 1538, 1797, 3061, 3116, 3130, 3163, 3212, 3526
Zero-point energy: 275 kJ/mol
Entropy at 298.15 K (vibrations below 60 cm^-1 counted as 60): 371.3 J/(mol K)
Rotational constants (GHz): 5.762, 1.047, 1.013

**CN(/C=C/C1CC1)Cc1ccc(Cl)cc1, C13H16ClN**

31
CN(/C=C/C1CC1)Cc1ccc(Cl)cc1
H 0.8652 -0.5652 -2.0097
C 0.7786 -1.1188 -1.0778
N -0.0347 -0.3630 -0.1509
H -1.8988 0.7980 -1.6455
H 0.3044 -2.0756 -1.2872
Cl -1.0014 3.9968 -5.1735
C -0.4565 -1.9268 3.9874
C 0.8723 2.7099 -1.8953
C 0.3022 1.0493 -0.0877
H -1.0757 -3.5981 2.7121
H 1.7846 -1.3088 -0.6807
H -1.2440 -2.1396 4.6938
H 1.6489 -2.5313 3.6529
H 0.6352 -3.8068 4.4755
C -0.3607 -2.7856 2.7599
H -0.2004 -0.8823 3.8942
C -1.2142 1.5363 -2.0401
H -0.8158 -0.3201 1.7716
C -1.5250 2.2175 -3.2091
H 0.5713 -2.8645 0.7752
C 0.5746 3.4060 -3.0631
H 1.3633 1.1974 0.1592
H 1.8117 2.8977 -1.3914
H -0.2770 1.4865 0.7276
C 0.0331 -2.2112 1.4506
C -0.0142 1.7751 -1.3710
H -2.4516 2.0319 -3.7320
C -0.6241 3.1495 -3.7105
C -0.2797 -0.9605 1.0806
C 0.6637 -2.9232 3.8565
H 1.2646 4.1294 -3.4715

Frequencies (harmonic, cm-1): 25, 29, 39, 73, 102, 123, 159, 189, 246, 251, 284, 308, 326, 343, 378, 416, 427, 458, 489, 515, 624, 643, 686, 726, 785, 804, 823, 829, 845, 848, 854, 888, 934, 961, 972, 987, 1000, 1031, 1035, 1049, 1077, 1091, 1118, 1120, 1129, 1142, 1150, 1192, 1204, 1224, 1231, 1235, 1247, 1300, 1319, 1331, 1361, 1370, 1405, 1413, 1438, 1458, 1470, 1494, 1501, 1513, 1517, 1531, 1624, 1648, 1707, 2960, 2973, 3063, 3090, 3136, 3137, 3143, 3151, 3162, 3171, 3176, 3190, 3211, 3212, 3230, 3243
Zero-point energy: 684 kJ/mol
Entropy at 298.15 K (vibrations below 60 cm^-1 counted as 60): 510.9 J/(mol K)
Rotational constants (GHz): 2.249, 0.158, 0.156

**CN(C)[C@H]1CCCC[C@]2(C(N)=O)CC[C@H]2C1, C13H24N2O**

40
CN(C)[C@H]1CCCC[C@]2(C(N)=O)CC[C@H]2C1
H 2.9712 1.2234 0.3659
C 0.4999 -1.0564 -2.0249
C -2.4488 0.3135 1.4202
C -0.2888 1.2719 0.3167
H 0.0768 -3.5377 1.2200
H -2.0035 0.6743 2.3445
H 2.0814 2.4789 1.2427
H -2.6160 -1.7334 2.3671
H 0.4420 3.7197 -1.8009
H 0.5514 3.9629 -0.0450
C 0.0911 -2.3711 -1.3635
C 2.5632 2.2289 0.2875
N 1.6687 2.3232 -0.8535
C -2.5487 -1.2212 1.4090
H 2.2671 0.1056 -1.6013
C -1.1620 -2.2812 -0.4936
H 0.2922 1.1563 1.2298
H 3.3926 2.9203 0.1404
H 1.5208 -0.5663 -0.1691
H -3.3535 0.8766 1.1996
H 1.9188 4.3731 -1.0858
H 0.0472 1.5008 -1.7901
H -0.3942 -0.5582 -2.4093
H -0.1124 -3.1111 -2.1410
H -2.0005 -2.0036 -1.1388
H 1.1032 -1.2946 -2.9015
H -1.4181 -3.2781 -0.1161
H -1.8941 0.2314 -0.6626
C -1.1712 -1.2934 0.6687
C 0.6417 1.2715 -0.8988
H -3.3398 -1.5809 0.7510
H 0.9374 -2.7542 -0.7886
H 0.9740 -3.0086 2.6017
C 1.3041 -0.0909 -1.1299
N 0.3753 -2.7993 1.8244
C 1.1095 3.6574 -0.9419
H -0.7908 2.2426 0.3764
O 0.2199 -0.6815 2.5428
C -0.1216 -1.5349 1.7404
C -1.3859 0.2242 0.3075

Frequencies (harmonic, cm-1): 30, 55, 68, 109, 132, 151, 163, 198, 199, 215, 241, 255, 261, 284, 294, 322, 361, 364, 380, 417, 441, 455, 467, 503, 533, 576, 596, 639, 683, 771, 779, 803, 840, 852, 861, 882, 907, 949, 965, 976, 1002, 1029, 1043, 1050, 1071, 1079, 1091, 1098, 1119, 1126, 1138, 1142, 1166, 1181, 1190, 1202, 1220, 1233, 1247, 1262, 1268, 1281, 1292, 1300, 1308, 1312, 1338, 1350, 1374, 1384, 1385, 1396, 1400, 1409, 1416, 1443, 1469, 1481, 1488, 1492, 1494, 1498, 1501, 1504, 1506, 1510, 1515, 1528, 1622, 1737, 2953, 2966, 2997, 3001, 3014, 3026, 3027, 3029, 3032, 3041, 3055, 3064, 3068, 3072, 3072, 3074, 3088, 3111, 3114, 3118, 3125, 3137, 3615, 3760
Zero-point energy: 952 kJ/mol
Entropy at 298.15 K (vibrations below 60 cm^-1 counted as 60): 533.6 J/(mol K)
Rotational constants (GHz): 0.774, 0.397, 0.361